Computed bonds broken and formed (isolated molecules, 298.15 K, bond dissociation enthalpies in kJ/mol, ±2 kJ/mol):

O=C(O)CC(=O)Br + ClCl (chlorine) -> O=C(O)C(Cl)C(=O)Br + Cl (hydrogen chloride); broken C-H in O=C(O)CC(=O)Br 394, Cl-Cl in ClCl (chlorine) 242; formed C-Cl in O=C(O)C(Cl)C(=O)Br 295, H-Cl in Cl (hydrogen chloride) 431; ΔH 636 - 726 = -90 kJ/mol